Tautomers, calculated (isolated molecules, 298.15 K, machine-learned potential, ±0.02 eV):

tautomer A                   tautomer B                   ΔH (A to B) (eV)  ΔG (A to B) (eV)  B at equilibrium (%)
NC(=O)C1N=CC(c2ccccc2)=N1    NC(=O)c1nc(-c2ccccc2)c[nH]1  -1.067            -1.067            >99
N=C(O)C1N=CC(c2ccccc2)=N1    NC(=O)c1nc(-c2ccccc2)c[nH]1  -1.589            -1.597            >99
N=C(O)c1nc(-c2ccccc2)c[nH]1  NC(=O)c1nc(-c2ccccc2)c[nH]1  -0.538            -0.563            >99
N=C(O)c1ncc(-c2ccccc2)[nH]1  NC(=O)c1nc(-c2ccccc2)c[nH]1  -0.565            -0.586            >99
NC(O)=C1N=CC(Br)=N1          NC(=O)c1nc(Br)c[nH]1         -0.744            -0.756            >99
NC(=O)C1N=CC(Br)=N1          NC(=O)c1nc(Br)c[nH]1         -1.026            -1.020            >99
N=C(O)c1nc(Br)c[nH]1         NC(=O)c1nc(Br)c[nH]1         -0.642            -0.655            >99
N=C(O)c1ncc(Br)[nH]1         NC(=O)c1nc(Br)c[nH]1         -0.608            -0.627            >99
NC(=O)C1=NC(=C(O)O)C=N1      NC(=O)c1nc(C(=O)O)c[nH]1     -1.225            -1.225            >99
N=C(O)C1=NC(=C(O)O)C=N1      NC(=O)c1nc(C(=O)O)c[nH]1     -1.740            -1.757            >99
N=C(O)c1nc(C(=O)O)c[nH]1     NC(=O)c1nc(C(=O)O)c[nH]1     -0.577            -0.590            >99
NC(O)=C1N=CC(C(=O)O)=N1      NC(=O)c1nc(C(=O)O)c[nH]1     -0.836            -0.850            >99
N=C(O)c1ncc(C(F)(F)F)[nH]1   NC(=O)c1nc(C(F)(F)F)c[nH]1   -0.757            -0.767            >99
NC(O)=C1N=CC(C(F)(F)F)=N1    NC(=O)c1nc(C(F)(F)F)c[nH]1   -0.809            -0.824            >99
N=C(O)c1nc(C(F)(F)F)c[nH]1   NC(=O)c1nc(C(F)(F)F)c[nH]1   -0.646            -0.657            >99
NC(=O)C1N=CC(C(F)(F)F)=N1    NC(=O)c1nc(C(F)(F)F)c[nH]1   -1.280            -1.274            >99
N=C(O)c1nc(C2CC2)c[nH]1      NC(=O)c1nc(C2CC2)c[nH]1      -0.473            -0.498            >99
NC(O)=c1ncc(=C2CC2)[nH]1     NC(=O)c1nc(C2CC2)c[nH]1      -2.355            -2.334            >99
NC(O)=C1N=CC(C2CC2)=N1       NC(=O)c1nc(C2CC2)c[nH]1      -0.812            -0.821            >99
NC(=O)c1ncc(C2CC2)[nH]1      NC(=O)c1nc(C2CC2)c[nH]1      0.011             0.015             36
N=C(O)C1N=CC(C=O)=N1         NC(=O)c1nc(C=O)c[nH]1        -1.799            -1.796            >99
N=C(O)c1nc(C=O)c[nH]1        NC(=O)c1nc(C=O)c[nH]1        -0.547            -0.567            >99
NC(=O)C1=NC(=CO)C=N1         NC(=O)c1nc(C=O)c[nH]1        -0.865            -0.871            >99
N=C(O)C1=NC(=CO)C=N1         NC(=O)c1nc(C=O)c[nH]1        -1.360            -1.382            >99